**Calculated heats of reaction (gas phase, 298.15 K, from a machine-learned potential, ±2 kJ/mol)**

reaction	type	heat of reaction (kJ/mol)	Gibbs energy of reaction (kJ/mol)
N#CCCCl + O (water) ⇌ NC(=O)CCCl	addition of water to the C≡N bond	-77.9	-30.9
N#CCCCl + O (water) ⇌ N#CCCO + Cl (hydrogen chloride)	exchange of chlorine for hydroxyl	16.9	19.6
CSc1cocc1C(N)=O + ClCl (chlorine) ⇌ NC(=O)c1cocc1SCCl + Cl (hydrogen chloride)	chlorination of a saturated carbon	-116.7	-113.0
CSc1cocc1C(N)=O + OO (hydrogen peroxide) ⇌ CS(=O)c1cocc1C(N)=O + O (water)	oxidation of the sulfur atom with hydrogen peroxide	-225.9	-216.5